Computed conformers (isolated molecules, atoms numbered as in the SMILES, hydrogens last, from a machine-learned potential, ±0.4 kJ/mol)

C[C@@H]1CN[C@@H]2S[C@H]2[C@@H]1C#CC[Si](C)(C)[C@@H]1CNOC1:

{"conformer": "1", "shape": "C10-C11-Si12-C13 63°; C11-Si12-C15-C16 66°; C1 on C2 axial; S6 on C5 equatorial; S6 on C7 equatorial; C9 on C8 equatorial", "delta_e_kj_per_mol": 0.0}
{"conformer": "2", "shape": "C10-C11-Si12-C13 166°; C11-Si12-C15-C16 39°; C1 on C2 axial; S6 on C5 equatorial; S6 on C7 equatorial; C9 on C8 equatorial", "delta_e_kj_per_mol": 5.4}
{"conformer": "3", "shape": "C10-C11-Si12-C13 172°; C11-Si12-C15-C16 173°; C1 on C2 axial; S6 on C5 equatorial; S6 on C7 equatorial; C9 on C8 equatorial", "delta_e_kj_per_mol": 8.3}
{"conformer": "4", "shape": "C10-C11-Si12-C13 -68°; C11-Si12-C15-C16 170°; C1 on C2 axial; S6 on C5 equatorial; S6 on C7 equatorial; C9 on C8 equatorial", "delta_e_kj_per_mol": 10.6}
{"conformer": "5", "shape": "C10-C11-Si12-C13 -56°; C11-Si12-C15-C16 -59°; C1 on C2 axial; S6 on C5 equatorial; S6 on C7 equatorial; C9 on C8 equatorial", "delta_e_kj_per_mol": 10.8}

C[C@@H]1CN[C@@H]2S[C@H]2[C@H]1C#CC[Si](C)(C)[C@H]1CNOC1:

{"conformer": "1", "shape": "C10-C11-Si12-C13 66°; C11-Si12-C15-C16 -41°; C1 on C2 axial; S6 on C5 equatorial; S6 on C7 equatorial; C9 on C8 axial", "delta_e_kj_per_mol": 0.0}
{"conformer": "2", "shape": "C10-C11-Si12-C13 -75°; C11-Si12-C15-C16 -86°; C1 on C2 axial; S6 on C5 equatorial; S6 on C7 equatorial; C9 on C8 axial", "delta_e_kj_per_mol": 4.5}
{"conformer": "3", "shape": "C10-C11-Si12-C13 -65°; C11-Si12-C15-C16 167°; C1 on C2 axial; S6 on C5 equatorial; S6 on C7 equatorial; C9 on C8 axial", "delta_e_kj_per_mol": 8.5}
{"conformer": "4", "shape": "C10-C11-Si12-C13 71°; C11-Si12-C15-C16 -178°", "delta_e_kj_per_mol": 8.8}
{"conformer": "5", "shape": "C10-C11-Si12-C13 -63°; C11-Si12-C15-C16 55°; C1 on C2 axial; S6 on C5 equatorial; S6 on C7 equatorial; C9 on C8 axial", "delta_e_kj_per_mol": 9.8}

C[C@@H]1CN[C@H]2S[C@@H]2[C@@H]1C#CC[Si](C)(C)[C@@H]1CNOC1:

{"conformer": "1", "shape": "C10-C11-Si12-C13 171°; C11-Si12-C15-C16 -175°; C1 on C2 equatorial; S6 on C5 equatorial; S6 on C7 equatorial; C9 on C8 axial", "delta_e_kj_per_mol": 0.0}
{"conformer": "2", "shape": "C10-C11-Si12-C13 -167°; C11-Si12-C15-C16 -59°; C1 on C2 equatorial; S6 on C5 equatorial; S6 on C7 equatorial; C9 on C8 axial", "delta_e_kj_per_mol": 0.7}
{"conformer": "3", "shape": "C10-C11-Si12-C13 170°; C11-Si12-C15-C16 171°; C1 on C2 equatorial; S6 on C5 equatorial; S6 on C7 equatorial; C9 on C8 axial", "delta_e_kj_per_mol": 1.4}
{"conformer": "4", "shape": "C10-C11-Si12-C13 -65°; C11-Si12-C15-C16 178°; C1 on C2 equatorial; S6 on C5 equatorial; S6 on C7 equatorial; C9 on C8 axial", "delta_e_kj_per_mol": 5.0}
{"conformer": "5", "shape": "C10-C11-Si12-C13 167°; C11-Si12-C15-C16 38°; C1 on C2 equatorial; S6 on C5 equatorial; S6 on C7 equatorial; C9 on C8 axial", "delta_e_kj_per_mol": 5.7}

C[C@@H]1CN[C@H]2S[C@@H]2[C@@H]1C#CC[Si](C)(C)[C@H]1CNOC1:

{"conformer": "1", "shape": "C10-C11-Si12-C13 178°; C11-Si12-C15-C16 -78°; C1 on C2 equatorial; S6 on C5 equatorial; S6 on C7 equatorial; C9 on C8 axial", "delta_e_kj_per_mol": 0.0}
{"conformer": "2", "shape": "C10-C11-Si12-C13 -66°; C11-Si12-C15-C16 -70°", "delta_e_kj_per_mol": 7.4}
{"conformer": "3", "shape": "C10-C11-Si12-C13 171°; C11-Si12-C15-C16 -84°", "delta_e_kj_per_mol": 16.1}
{"conformer": "4", "shape": "C10-C11-Si12-C13 69°; C11-Si12-C15-C16 -172°", "delta_e_kj_per_mol": 20.5}
{"conformer": "5", "shape": "C10-C11-Si12-C13 62°; C11-Si12-C15-C16 59°", "delta_e_kj_per_mol": 20.8}

C[C@@H]1CNC[C@@H](C(C)(C)C)[C@]1(F)C(C)(C)C=O:

{"conformer": "1", "shape": "C5-C6-C7-C8 -163°; C6-C11-C13-C14 -175°; C11-C13-C16-O17 -121°", "delta_e_kj_per_mol": 0.0}
{"conformer": "2", "shape": "C5-C6-C7-C8 82°; C6-C11-C13-C14 -70°; C11-C13-C16-O17 138°; C1 on C2 equatorial; C7 on C6 axial; F12 on C11 equatorial; C13 on C11 axial", "delta_e_kj_per_mol": 3.0}
{"conformer": "3", "shape": "C5-C6-C7-C8 -39°; C6-C11-C13-C14 162°; C11-C13-C16-O17 -132°; C1 on C2 equatorial; C7 on C6 axial; F12 on C11 equatorial; C13 on C11 axial", "delta_e_kj_per_mol": 8.5}
{"conformer": "4", "shape": "C5-C6-C7-C8 -152°; C6-C11-C13-C14 35°; C11-C13-C16-O17 113°; C1 on C2 equatorial; C7 on C6 axial; F12 on C11 equatorial; C13 on C11 axial", "delta_e_kj_per_mol": 10.5}

C[C@@H]1CNC[C@H](C(C)(C)C)[C@]1(F)C(C)(C)C=O:

{"conformer": "1", "shape": "C5-C6-C7-C8 -177°; C6-C11-C13-C14 -50°; C11-C13-C16-O17 132°; C1 on C2 equatorial; C7 on C6 equatorial; F12 on C11 equatorial; C13 on C11 axial", "delta_e_kj_per_mol": 0.0}
{"conformer": "2", "shape": "C5-C6-C7-C8 -162°; C6-C11-C13-C14 166°; C11-C13-C16-O17 146°; C1 on C2 axial; C7 on C6 axial; F12 on C11 axial; C13 on C11 equatorial", "delta_e_kj_per_mol": 7.1}
{"conformer": "3", "shape": "C5-C6-C7-C8 -47°; C6-C11-C13-C14 79°; C11-C13-C16-O17 121°; C1 on C2 equatorial; C7 on C6 equatorial; F12 on C11 equatorial; C13 on C11 axial", "delta_e_kj_per_mol": 7.5}
{"conformer": "4", "shape": "C5-C6-C7-C8 -57°; C6-C11-C13-C14 76°; C11-C13-C16-O17 -133°", "delta_e_kj_per_mol": 9.5}
{"conformer": "5", "shape": "C5-C6-C7-C8 64°; C6-C11-C13-C14 -41°; C11-C13-C16-O17 -105°; C1 on C2 equatorial; C7 on C6 equatorial; F12 on C11 equatorial; C13 on C11 axial", "delta_e_kj_per_mol": 10.4}